Deprotonation enthalpies, computed (gas phase, 298.15 K, from a machine-learned potential, ±0.5 kcal/mol):

CS(=O)C1CN=NN1:

ion formed: atom; deprotonation enthalpy (kcal/mol)
CS(=O)C1CN=N[N-]1: N; 342.7
[CH2-]S(=O)C1CN=NN1: C; 359.6
CS(=O)[C-]1CN=NN1: C; 366.0

FC(F)(F)C1CN=NN1:

FC(F)(F)C1CN=N[N-]1: N; 347.8

FC(F)C1CN=NN1:

FC(F)C1CN=N[N-]1: N; 350.1

FCC1CN=NN1:

FCC1CN=N[N-]1: N; 353.3